Relaxed molecules: calculated positions (Å); atoms in no particular order

Positions:
H1 3.128 -0.423 -0.910
H2 1.111 -0.317 1.203
N3 2.756 -0.688 -0.007
H4 0.783 -0.469 -1.814
H5 -2.685 1.214 0.796
C6 0.445 -0.669 -0.794
C7 1.470 1.395 0.080
H8 -0.965 0.966 -0.807
H9 -1.636 -0.590 -1.324
H10 -2.883 -0.077 2.001
H11 -3.390 -0.346 0.318
C12 1.449 -0.081 0.195
N13 1.514 2.545 -0.038
O14 -1.357 -0.373 0.710
C15 -2.648 0.134 0.962
H16 3.412 -0.360 0.689
C17 -0.949 -0.114 -0.615
H18 0.444 -1.747 -0.645

Bonds of each atom but hydrogen, with their lengths:
N3: H1 1.012, C12 1.455, H16 1.011
C6: H4 1.093, C12 1.527, C17 1.511, H18 1.088
C7: C12 1.481, N13 1.157
C12: H2 1.089, N3 1.455, C6 1.527, C7 1.481
N13: C7 1.157
O14: C15 1.410, C17 1.410
C15: H5 1.093, H10 1.086, H11 1.093, O14 1.410
C17: C6 1.511, H8 1.097, H9 1.096, O14 1.410

Triple bond: C7#N13

SMILES: COCC[C@@H](N)C#N

Atoms in the order of the SMILES: C15, O14, C17, C6, C12, N3, C7, N13

---

Positions:
C1 2.256 0.032 -2.392
F2 1.870 1.012 -3.233
C3 -0.884 0.449 1.050
O4 -0.319 1.388 -1.420
F5 3.372 0.473 -1.802
H6 1.569 1.546 -0.626
H7 1.058 -0.314 1.105
H8 -3.334 -0.764 1.619
O9 1.300 -0.290 -1.514
H10 -2.083 -2.033 1.387
H11 -1.655 1.027 0.560
C12 0.760 0.824 -0.764
C13 0.330 0.263 0.549
F14 2.556 -1.032 -3.106
O15 -0.100 -1.031 3.074
C16 -2.534 -1.334 2.088
H17 -2.908 -1.854 2.967
S18 -1.254 -0.205 2.658
H19 0.001 1.847 -2.200

Bonds of each atom but hydrogen, with their lengths:
C1: F2 1.348, F5 1.337, O9 1.337, F14 1.316
F2: C1 1.348
C3: H11 1.081, C13 1.326, S18 1.775
O4: C12 1.383, H19 0.960
F5: C1 1.337
O9: C1 1.337, C12 1.447
C12: O4 1.383, H6 1.093, O9 1.447, C13 1.491
C13: C3 1.326, H7 1.083, C12 1.491
F14: C1 1.316
O15: S18 1.479
C16: H8 1.089, H10 1.088, H17 1.088, S18 1.799
S18: C3 1.775, O15 1.479, C16 1.799

Double bonds: C3=C13, O15=S18

SMILES: C[S@@](=O)/C=C/[C@H](O)OC(F)(F)F

Atoms in the order of the SMILES: C16, S18, O15, C3, C13, C12, O4, O9, C1, F14, F2, F5

---

Positions:
H1 0.719 -1.681 1.685
H2 0.046 -0.258 -1.715
O3 -0.345 2.567 -0.365
H4 -0.458 1.531 1.320
N5 -0.314 1.739 -1.272
C6 0.297 0.004 0.442
C7 -1.070 -2.046 0.659
N8 2.825 0.748 0.274
C9 1.715 0.433 0.359
H10 -1.456 0.064 -0.803
H11 0.902 -2.025 -0.039
O12 -0.352 0.593 1.527
C13 0.289 -1.511 0.700
C14 -0.396 0.295 -0.893
O15 -0.255 1.996 -2.455
N16 -2.150 -2.449 0.577

Bonds of each atom but hydrogen, with their lengths:
O3: N5 1.228
N5: O3 1.228, C14 1.495, O15 1.212
C6: C9 1.484, O12 1.395, C13 1.537, C14 1.532
C7: C13 1.461, N16 1.156
N8: C9 1.157
C9: C6 1.484, N8 1.157
O12: H4 0.966, C6 1.395
C13: H1 1.088, C6 1.537, C7 1.461, H11 1.089
C14: H2 1.085, N5 1.495, C6 1.532, H10 1.089
O15: N5 1.212
N16: C7 1.156

Double bond: N5=O15
Triple bonds: C7#N16, N8#C9

SMILES: N#CC[C@@](O)(C#N)C[N+](=O)[O-]

Atoms in the order of the SMILES: N16, C7, C13, C6, O12, C9, N8, C14, N5, O15, O3